## Bond dissociation enthalpy by substituent, computed (isolated molecules, 298.15 K, from a machine-learned potential, ±1.9 kJ/mol)

| substituent | molecule | product | bond dissociation enthalpy (kJ/mol) |
| --- | --- | --- | --- |
| vinyl | C=CCC(C)CO | [CH2]C=C + C[CH]CO | 311 |
| amino | CC(CN)CO | C[CH]CO + [CH2]N | 352 |
| allyl | C=CCCC(C)CO | [CH2]CC=C + C[CH]CO | 369 |
| cyanomethyl | CC(CO)CCC#N | C[CH]CO + [CH2]CC#N | 378 |
| trifluoromethyl | CC(CO)CC(F)(F)F | C[CH]CO + [CH2]C(F)(F)F | 383 |

| substituent | molecule | product | bond dissociation enthalpy (kJ/mol) |
| --- | --- | --- | --- |
| diazomethyl | CC(C=[N+]=[N-])CCCl | [CH3] + [N-]=[N+]=C[CH]CCCl | 267 |
| formyl | CC(C=O)CCCl | [CH3] + O=C[CH]CCCl | 338 |
| acetyl | CC(=O)C(C)CCCl | CC(=O)[CH]CCCl + [CH3] | 342 |
| methoxy | COC(C)CCCl | CO[CH]CCCl + [CH3] | 363 |
| phosphono | CC(CCCl)P(=O)(O)O | [CH3] + O=P(O)(O)[CH]CCCl | 371 |

| substituent | molecule | product | bond dissociation enthalpy (kJ/mol) |
| --- | --- | --- | --- |
| carbamoyl | CN(C)c1cc(C(N)=O)[nH]n1 | CN(C)c1[c]c(C(N)=O)[nH]n1 + [H] | 499 |
| vinyl | C=Cc1cc(N(C)C)n[nH]1 | C=Cc1[c]c(N(C)C)n[nH]1 + [H] | 502 |
| acetoxy | CC(=O)Oc1cc(N(C)C)n[nH]1 | CC(=O)Oc1[c]c(N(C)C)n[nH]1 + [H] | 506 |
| chloro | CN(C)c1cc(Cl)[nH]n1 | CN(C)c1[c]c(Cl)[nH]n1 + [H] | 506 |
| nitro | CN(C)c1cc([N+](=O)[O-])[nH]n1 | CN(C)c1[c]c([N+](=O)[O-])[nH]n1 + [H] | 509 |